**Computed conformers (gas phase, atoms numbered as in the SMILES, hydrogens last, from a machine-learned potential, ±0.4 kJ/mol)**

**O/N=C/n1cnc(CC2CCCCCCC2)c1**

conformer: shape | ΔE (kJ/mol)
1: H18-O1-N2-C3 -179°; N2-C3-N4-C5 -179°; N6-C7-C8-C9 61°; C7-C8-C9-C10 64° | 0.00
2: H18-O1-N2-C3 180°; N2-C3-N4-C5 180°; N6-C7-C8-C9 59°; C7-C8-C9-C10 61° | 0.85
3: H18-O1-N2-C3 180°; N2-C3-N4-C5 -180°; N6-C7-C8-C9 62°; C7-C8-C9-C10 61° | 0.87
4: H18-O1-N2-C3 180°; N2-C3-N4-C5 179°; N6-C7-C8-C9 85°; C7-C8-C9-C10 171° | 2.24
5: H18-O1-N2-C3 -180°; N2-C3-N4-C5 -2°; N6-C7-C8-C9 57°; C7-C8-C9-C10 60° | 4.81

**CSCC#CCBr**

1: C1-S2-C3-C4 60° | 0.00
2: C1-S2-C3-C4 -61° | 0.71
3: C1-S2-C3-C4 -62° | 1.49
4: C1-S2-C3-C4 -180° | 6.44

14
CSCC#CCBr conformer 1, 0.00 kJ/mol
C 1.993 1.016 -0.620
S 1.272 1.957 0.732
C -0.483 1.680 0.370
C -0.853 0.273 0.398
C -1.110 -0.906 0.397
C -1.416 -2.319 0.399
Br -0.643 -3.213 -1.161
H 1.721 1.445 -1.582
H 3.072 1.073 -0.496
H 1.681 -0.025 -0.572
H -0.726 2.114 -0.600
H -1.030 2.235 1.131
H -2.483 -2.506 0.343
H -0.995 -2.824 1.261

14
CSCC#CCBr conformer 2, 0.71 kJ/mol
C 2.148 -0.906 0.431
S 1.339 -0.543 1.995
C -0.380 -0.835 1.497
C -0.828 0.054 0.436
C -1.160 0.783 -0.467
C -1.565 1.665 -1.538
Br -1.661 0.719 -3.247
H 1.995 -1.944 0.144
H 1.781 -0.244 -0.351
H 3.211 -0.731 0.580
H -0.495 -1.874 1.188
H -0.976 -0.688 2.397
H -0.854 2.470 -1.690
H -2.556 2.075 -1.375

14
CSCC#CCBr conformer 3, 1.49 kJ/mol
C 0.134 -0.303 -2.402
S 0.196 1.446 -1.994
C 1.021 1.332 -0.383
C 0.255 0.579 0.600
C -0.386 -0.068 1.391
C -1.158 -0.828 2.348
Br -0.027 -1.550 3.771
H -0.431 -0.851 -1.651
H -0.372 -0.383 -3.361
H 1.136 -0.718 -2.492
H 1.160 2.360 -0.053
H 2.007 0.887 -0.514
H -1.636 -1.688 1.892
H -1.901 -0.216 2.848

14
CSCC#CCBr conformer 4, 6.44 kJ/mol
C -0.311 0.604 -3.171
S -0.932 -0.113 -1.642
C 0.441 0.386 -0.563
C 0.197 -0.086 0.790
C -0.024 -0.485 1.907
C -0.285 -0.955 3.249
Br 1.164 -0.465 4.468
H -0.205 1.683 -3.082
H 0.641 0.158 -3.452
H -1.045 0.384 -3.943
H 1.369 -0.039 -0.948
H 0.526 1.473 -0.572
H -0.352 -2.036 3.294
H -1.182 -0.509 3.666